**Calculated conformers (isolated molecules, atoms numbered as in the SMILES, hydrogens last, from a machine-learned potential, ±0.4 kJ/mol)**

CC(=O)N[C@@H]1C[C@@H](CN)OC1=O:

conformer  shape                                                                     ΔE (kJ/mol)
1          C1-C2-N4-C5 -171°; C2-N4-C5-C6 -70°; C6-C7-C8-N9 58°; C7-C8-N9-H23 -161°  0.0
2          C1-C2-N4-C5 -174°; C2-N4-C5-C6 -72°; C6-C7-C8-N9 174°; C7-C8-N9-H23 63°   3.4
3          C1-C2-N4-C5 -171°; C2-N4-C5-C6 -74°; C6-C7-C8-N9 55°; C7-C8-N9-H23 60°    5.1
4          C1-C2-N4-C5 -171°; C2-N4-C5-C6 -75°; C6-C7-C8-N9 -69°; C7-C8-N9-H23 81°   5.6
5          C1-C2-N4-C5 -172°; C2-N4-C5-C6 -77°; C6-C7-C8-N9 -72°; C7-C8-N9-H23 -78°  6.3

C1CC[C@]2(CC[C@@H]3NCC[C@@H]4SCC[C@@H]34)CCCC[C@H]2C1:

conformer  shape                                                                                                                                                                                                                                              ΔE (kJ/mol)
1          C3-C4-C5-C6 -65°; C4-C5-C6-C7 174°; C5-C6-C7-N8 -152°; C5 on C4 axial; C16 on C4 equatorial; C19 on C20 equatorial; C3 on C4 equatorial; C5 on C4 axial; C21 on C20 equatorial; C6 on C7 equatorial; S12 on C11 equatorial; C14 on C15 equatorial  0.0
2          C3-C4-C5-C6 -89°; C4-C5-C6-C7 67°; C5-C6-C7-N8 -157°; C5 on C4 axial; C16 on C4 equatorial; C19 on C20 equatorial; C3 on C4 equatorial; C5 on C4 axial; C21 on C20 equatorial; C6 on C7 equatorial; S12 on C11 equatorial; C14 on C15 equatorial   12.7
3          C3-C4-C5-C6 79°; C4-C5-C6-C7 -170°; C5-C6-C7-N8 68°; C5 on C4 axial; C16 on C4 equatorial; C19 on C20 equatorial; C3 on C4 equatorial; C5 on C4 axial; C21 on C20 equatorial; C6 on C7 equatorial; S12 on C11 equatorial; C14 on C15 equatorial    16.6
4          C3-C4-C5-C6 -72°; C4-C5-C6-C7 166°; C5-C6-C7-N8 -66°                                                                                                                                                                                               20.0
5          C3-C4-C5-C6 -50°; C4-C5-C6-C7 -173°; C5-C6-C7-N8 -61°                                                                                                                                                                                              20.8

C1CC[C@]2(CC[C@@H]3NCC[C@@H]4SCC[C@H]34)CCCC[C@H]2C1:

conformer  shape                                                  ΔE (kJ/mol)
1          C3-C4-C5-C6 -60°; C4-C5-C6-C7 174°; C5-C6-C7-N8 -172°  0.0
2          C3-C4-C5-C6 -62°; C4-C5-C6-C7 180°; C5-C6-C7-N8 -64°   0.8
3          C3-C4-C5-C6 -57°; C4-C5-C6-C7 -171°; C5-C6-C7-N8 -57°  7.9
4          C3-C4-C5-C6 -53°; C4-C5-C6-C7 -166°; C5-C6-C7-N8 45°   12.1
5          C3-C4-C5-C6 -70°; C4-C5-C6-C7 174°; C5-C6-C7-N8 -62°   17.7

C1CC[C@]2(CC[C@@H]3NCC[C@H]4SCC[C@@H]34)CCCC[C@@H]2C1:

conformer  shape                                                  ΔE (kJ/mol)
1          C3-C4-C5-C6 174°; C4-C5-C6-C7 175°; C5-C6-C7-N8 -60°   0.0
2          C3-C4-C5-C6 -54°; C4-C5-C6-C7 -168°; C5-C6-C7-N8 -57°  0.3
3          C3-C4-C5-C6 -61°; C4-C5-C6-C7 169°; C5-C6-C7-N8 -69°   1.1
4          C3-C4-C5-C6 68°; C4-C5-C6-C7 176°; C5-C6-C7-N8 71°     2.5
5          C3-C4-C5-C6 176°; C4-C5-C6-C7 166°; C5-C6-C7-N8 -169°  3.0